Calculated positions (Å) and forces (kcal/mol/Å, ±0.2), a distorted molecule. Atoms in the order of the SMILES, hydrogens last

C[S@](=O)/C=C\C(=O)O

Energy above the relaxed shape: 4.7 kcal/mol

atom x y z Fx Fy Fz
C1 -0.510 1.704 -1.032 -12.6 10.0 0.5
S2 -0.369 1.465 0.731 9.6 -26.7 -4.2
O3 0.292 2.647 1.270 5.9 27.3 11.8
C4 0.999 0.293 0.624 10.9 -13.5 3.0
C5 0.912 -1.037 0.467 -54.9 13.2 -10.2
C6 -0.422 -1.721 0.186 40.6 8.3 19.5
O7 -1.441 -1.139 -0.044 -14.7 1.5 -7.0
O8 -0.293 -3.059 0.296 -46.7 -14.4 -13.2
H9 0.442 2.010 -1.444 2.9 2.4 -0.2
H10 -1.257 2.502 -1.106 5.0 -2.4 -6.0
H11 -0.883 0.798 -1.483 -2.0 -4.9 -2.9
H12 1.986 0.757 0.826 -19.2 -2.4 -2.4
H13 1.730 -1.678 0.516 32.2 -18.4 2.0
H14 -1.209 -3.456 0.106 43.1 19.9 9.3